Bond dissociation enthalpy by substituent (calculated, isolated molecules, 298.15 K, from a machine-learned potential, ±0.02 eV):

| substituent | molecule | product | bond dissociation enthalpy (eV) |
| --- | --- | --- | --- |
| amino | NNC(N)=O | N[N]C(N)=O + [H] | 3.406 |
| dimethylamino | CN(C)NC(N)=O | CN(C)[N]C(N)=O + [H] | 3.642 |
| mercapto | NC(=O)NS | NC(=O)[N]S + [H] | 3.695 |
| methoxy | CONC(N)=O | CO[N]C(N)=O + [H] | 3.775 |
| 4-aminophenyl | NC(=O)Nc1ccc(N)cc1 | NC(=O)[N]c1ccc(N)cc1 + [H] | 3.790 |
| phenoxy | NC(=O)NOc1ccccc1 | NC(=O)[N]Oc1ccccc1 + [H] | 3.823 |
| fluoro | NC(=O)NF | NC(=O)[N]F + [H] | 3.848 |
| isopropenyl | C=C(C)NC(N)=O | C=C(C)[N]C(N)=O + [H] | 3.909 |
| vinyl | C=CNC(N)=O | C=C[N]C(N)=O + [H] | 3.911 |
| 4-fluorophenyl | NC(=O)Nc1ccc(F)cc1 | NC(=O)[N]c1ccc(F)cc1 + [H] | 3.944 |
| phenyl | NC(=O)Nc1ccccc1 | NC(=O)[N]c1ccccc1 + [H] | 3.987 |
| ethynyl | C#CNC(N)=O | C#C[N]C(N)=O + [H] | 4.019 |
| trifluoromethoxy | NC(=O)NOC(F)(F)F | NC(=O)[N]OC(F)(F)F + [H] | 4.020 |
| acetoxy | CC(=O)ONC(N)=O | CC(=O)O[N]C(N)=O + [H] | 4.047 |
| 4-cyanophenyl | N#Cc1ccc(NC(N)=O)cc1 | N#Cc1ccc([N]C(N)=O)cc1 + [H] | 4.054 |
| chloro | NC(=O)NCl | NC(=O)[N]Cl + [H] | 4.077 |
| 4-nitrophenyl | NC(=O)Nc1ccc([N+](=O)[O-])cc1 | NC(=O)[N]c1ccc([N+](=O)[O-])cc1 + [H] | 4.089 |
| methylsulfinyl | CS(=O)NC(N)=O | CS(=O)[N]C(N)=O + [H] | 4.109 |
| bromo | NC(=O)NBr | NC(=O)[N]Br + [H] | 4.138 |
| 4-pyridyl | NC(=O)Nc1ccncc1 | NC(=O)[N]c1ccncc1 + [H] | 4.187 |
| cyclopropyl | NC(=O)NC1CC1 | NC(=O)[N]C1CC1 + [H] | 4.204 |
| cyano | N#CNC(N)=O | N#C[N]C(N)=O + [H] | 4.372 |
| cyclobutyl | NC(=O)NC1CCC1 | NC(=O)[N]C1CCC1 + [H] | 4.394 |
| methyl | CNC(N)=O | C[N]C(N)=O + [H] | 4.445 |
| 2-hydroxyethyl | NC(=O)NCCO | NC(=O)[N]CCO + [H] | 4.456 |
| ethyl | CCNC(N)=O | CC[N]C(N)=O + [H] | 4.463 |
| isopropyl | CC(C)NC(N)=O | CC(C)[N]C(N)=O + [H] | 4.482 |
| benzyl | NC(=O)NCc1ccccc1 | NC(=O)[N]Cc1ccccc1 + [H] | 4.483 |
| aminomethyl | NCNC(N)=O | NC[N]C(N)=O + [H] | 4.512 |
| hydroxymethyl | NC(=O)NCO | NC(=O)[N]CO + [H] | 4.563 |
| methoxymethyl | COCNC(N)=O | COC[N]C(N)=O + [H] | 4.582 |
| H | urea, NC(N)=O | [NH]C(N)=O + [H] | 4.708 |
| difluoromethyl | NC(=O)NC(F)F | NC(=O)[N]C(F)F + [H] | 4.731 |
| trimethylsilyl | C[Si](C)(C)NC(N)=O | C[Si](C)(C)[N]C(N)=O + [H] | 4.743 |
| silyl | NC(=O)N[SiH3] | NC(=O)[N][SiH3] + [H] | 4.783 |
| methylsulfonyl | CS(=O)(=O)NC(N)=O | CS(=O)(=O)[N]C(N)=O + [H] | 4.832 |
| trifluoromethyl | NC(=O)NC(F)(F)F | NC(=O)[N]C(F)(F)F + [H] | 4.833 |
| carbamoyl | NC(=O)NC(N)=O | NC(=O)[N]C(N)=O + [H] | 4.875 |
| acetyl | CC(=O)NC(N)=O | CC(=O)[N]C(N)=O + [H] | 5.039 |
| carboxy | NC(=O)NC(=O)O | NC(=O)[N]C(=O)O + [H] | 5.050 |

| substituent | molecule | product | bond dissociation enthalpy (eV) |
| --- | --- | --- | --- |
| vinyl | C=CCOc1cccc(CN)c1 | C=C[CH]Oc1cccc(CN)c1 + [H] | 3.547 |
| formyl | NCc1cccc(OCC=O)c1 | NCc1cccc(O[CH]C=O)c1 + [H] | 3.661 |
| phenyl | NCc1cccc(OCc2ccccc2)c1 | NCc1cccc(O[CH]c2ccccc2)c1 + [H] | 3.680 |
| ethynyl | C#CCOc1cccc(CN)c1 | C#C[CH]Oc1cccc(CN)c1 + [H] | 3.734 |
| acetyl | CC(=O)COc1cccc(CN)c1 | CC(=O)[CH]Oc1cccc(CN)c1 + [H] | 3.739 |
| carboxy | NCc1cccc(OCC(=O)O)c1 | NCc1cccc(O[CH]C(=O)O)c1 + [H] | 3.836 |
| cyano | N#CCOc1cccc(CN)c1 | N#C[CH]Oc1cccc(CN)c1 + [H] | 3.843 |
| methoxycarbonyl | COC(=O)COc1cccc(CN)c1 | COC(=O)[CH]Oc1cccc(CN)c1 + [H] | 3.878 |
| carbamoyl | NCc1cccc(OCC(N)=O)c1 | NCc1cccc(O[CH]C(N)=O)c1 + [H] | 3.931 |
| methylthio | CSCOc1cccc(CN)c1 | CS[CH]Oc1cccc(CN)c1 + [H] | 4.035 |
| mercapto | NCc1cccc(OCS)c1 | NCc1cccc(O[CH]S)c1 + [H] | 4.079 |
| nitro | NCc1cccc(OC[N+](=O)[O-])c1 | NCc1cccc(O[CH][N+](=O)[O-])c1 + [H] | 4.081 |
| dimethylamino | CN(C)COc1cccc(CN)c1 | CN(C)[CH]Oc1cccc(CN)c1 + [H] | 4.088 |
| cyclopropyl | NCc1cccc(OCC2CC2)c1 | NCc1cccc(O[CH]C2CC2)c1 + [H] | 4.111 |
| amino | NCOc1cccc(CN)c1 | N[CH]Oc1cccc(CN)c1 + [H] | 4.155 |
| methyl | CCOc1cccc(CN)c1 | C[CH]Oc1cccc(CN)c1 + [H] | 4.174 |
| methylsulfonyl | CS(=O)(=O)COc1cccc(CN)c1 | CS(=O)(=O)[CH]Oc1cccc(CN)c1 + [H] | 4.174 |
| hydroxy | NCc1cccc(OCO)c1 | NCc1cccc(O[CH]O)c1 + [H] | 4.183 |
| ethyl | CCCOc1cccc(CN)c1 | CC[CH]Oc1cccc(CN)c1 + [H] | 4.184 |
| trifluoromethyl | NCc1cccc(OCC(F)(F)F)c1 | NCc1cccc(O[CH]C(F)(F)F)c1 + [H] | 4.188 |
| aminomethyl | NCCOc1cccc(CN)c1 | NC[CH]Oc1cccc(CN)c1 + [H] | 4.189 |
| acetamido | CC(=O)NCOc1cccc(CN)c1 | CC(=O)N[CH]Oc1cccc(CN)c1 + [H] | 4.190 |
| isopropyl | CC(C)COc1cccc(CN)c1 | CC(C)[CH]Oc1cccc(CN)c1 + [H] | 4.191 |
| benzyl | NCc1cccc(OCCc2ccccc2)c1 | NCc1cccc(O[CH]Cc2ccccc2)c1 + [H] | 4.196 |
| tert-butyl | CC(C)(C)COc1cccc(CN)c1 | CC(C)(C)[CH]Oc1cccc(CN)c1 + [H] | 4.215 |
| chloro | NCc1cccc(OCCl)c1 | NCc1cccc(O[CH]Cl)c1 + [H] | 4.222 |
| bromo | NCc1cccc(OCBr)c1 | NCc1cccc(O[CH]Br)c1 + [H] | 4.223 |
| hydroxymethyl | NCc1cccc(OCCO)c1 | NCc1cccc(O[CH]CO)c1 + [H] | 4.223 |
| methoxy | COCOc1cccc(CN)c1 | CO[CH]Oc1cccc(CN)c1 + [H] | 4.226 |
| H | COc1cccc(CN)c1 | [CH2]Oc1cccc(CN)c1 + [H] | 4.232 |
| acetoxy | CC(=O)OCOc1cccc(CN)c1 | CC(=O)O[CH]Oc1cccc(CN)c1 + [H] | 4.292 |
| fluoro | NCc1cccc(OCF)c1 | NCc1cccc(O[CH]F)c1 + [H] | 4.335 |

| substituent | molecule | product | bond dissociation enthalpy (eV) |
| --- | --- | --- | --- |
| cyclopropyl | CCN1CCC(C2CC2)CC1 | CCN1[CH]CC(C2CC2)CC1 + [H] | 3.853 |
| carbamoyl | CCN1CCC(C(N)=O)CC1 | CCN1[CH]CC(C(N)=O)CC1 + [H] | 3.949 |
| hydroxy | CCN1CCC(O)CC1 | CCN1[CH]CC(O)CC1 + [H] | 3.955 |
| bromo | CCN1CCC(Br)CC1 | CCN1[CH]CC(Br)CC1 + [H] | 3.974 |
| acetyl | CCN1CCC(C(C)=O)CC1 | CCN1[CH]CC(C(C)=O)CC1 + [H] | 3.976 |
| methoxy | CCN1CCC(OC)CC1 | CCN1[CH]CC(OC)CC1 + [H] | 3.983 |
| amino | CCN1CCC(N)CC1 | CCN1[CH]CC(N)CC1 + [H] | 3.985 |
| methylsulfonyl | CCN1CCC(S(C)(=O)=O)CC1 | CCN1[CH]CC(S(C)(=O)=O)CC1 + [H] | 3.985 |
| acetamido | CCN1CCC(NC(C)=O)CC1 | CCN1[CH]CC(NC(C)=O)CC1 + [H] | 3.987 |
| methoxycarbonyl | CCN1CCC(C(=O)OC)CC1 | CCN1[CH]CC(C(=O)OC)CC1 + [H] | 3.987 |
| ethynyl | C#CC1CCN(CC)CC1 | C#CC1C[CH]N(CC)CC1 + [H] | 3.987 |
| methylthio | CCN1CCC(SC)CC1 | CCN1[CH]CC(SC)CC1 + [H] | 3.987 |
| nitro | CCN1CCC([N+](=O)[O-])CC1 | CCN1[CH]CC([N+](=O)[O-])CC1 + [H] | 3.987 |
| hydroxymethyl | CCN1CCC(CO)CC1 | CCN1[CH]CC(CO)CC1 + [H] | 3.988 |
| benzyl | CCN1CCC(Cc2ccccc2)CC1 | CCN1[CH]CC(Cc2ccccc2)CC1 + [H] | 3.988 |
| chloro | CCN1CCC(Cl)CC1 | CCN1[CH]CC(Cl)CC1 + [H] | 3.988 |
| dimethylamino | CCN1CCC(N(C)C)CC1 | CCN1[CH]CC(N(C)C)CC1 + [H] | 3.988 |
| mercapto | CCN1CCC(S)CC1 | CCN1[CH]CC(S)CC1 + [H] | 3.990 |
| methyl | CCN1CCC(C)CC1 | CCN1[CH]CC(C)CC1 + [H] | 3.990 |
| H | CCN1CCCCC1 | CCN1[CH]CCCC1 + [H] | 3.990 |
| isopropyl | CCN1CCC(C(C)C)CC1 | CCN1[CH]CC(C(C)C)CC1 + [H] | 3.991 |
| vinyl | C=CC1CCN(CC)CC1 | C=CC1C[CH]N(CC)CC1 + [H] | 3.991 |
| ethyl | CCC1CCN(CC)CC1 | CCC1C[CH]N(CC)CC1 + [H] | 3.992 |
| aminomethyl | CCN1CCC(CN)CC1 | CCN1[CH]CC(CN)CC1 + [H] | 3.992 |
| fluoro | CCN1CCC(F)CC1 | CCN1[CH]CC(F)CC1 + [H] | 3.992 |
| acetoxy | CCN1CCC(OC(C)=O)CC1 | CCN1[CH]CC(OC(C)=O)CC1 + [H] | 3.992 |
| phenyl | CCN1CCC(c2ccccc2)CC1 | CCN1[CH]CC(c2ccccc2)CC1 + [H] | 3.993 |
| tert-butyl | CCN1CCC(C(C)(C)C)CC1 | CCN1[CH]CC(C(C)(C)C)CC1 + [H] | 3.994 |
| formyl | CCN1CCC(C=O)CC1 | CCN1[CH]CC(C=O)CC1 + [H] | 3.995 |
| trifluoromethyl | CCN1CCC(C(F)(F)F)CC1 | CCN1[CH]CC(C(F)(F)F)CC1 + [H] | 3.997 |
| cyano | CCN1CCC(C#N)CC1 | CCN1[CH]CC(C#N)CC1 + [H] | 4.008 |